Effects of one substituent (computed, gas phase, 298.15 K, from a machine-learned potential, ±0.6 kcal/mol):

**Bond dissociation enthalpy**

| substituent | molecule | product | bond dissociation enthalpy (kcal/mol) |
| --- | --- | --- | --- |
| aminomethyl | NCCC(=O)Nc1cccc(C(N)=O)c1 | NCCC(=O)Nc1c[c]cc(C(N)=O)c1 + [H] | 112.6 |
| acetamido | CC(=O)NCC(=O)Nc1cccc(C(N)=O)c1 | CC(=O)NCC(=O)Nc1c[c]cc(C(N)=O)c1 + [H] | 112.8 |
| dimethylamino | CN(C)CC(=O)Nc1cccc(C(N)=O)c1 | CN(C)CC(=O)Nc1c[c]cc(C(N)=O)c1 + [H] | 112.8 |
| methyl | CCC(=O)Nc1cccc(C(N)=O)c1 | CCC(=O)Nc1c[c]cc(C(N)=O)c1 + [H] | 112.9 |
| amino | NCC(=O)Nc1cccc(C(N)=O)c1 | NCC(=O)Nc1c[c]cc(C(N)=O)c1 + [H] | 112.9 |
| cyclopropyl | NC(=O)c1cccc(NC(=O)CC2CC2)c1 | NC(=O)c1c[c]cc(NC(=O)CC2CC2)c1 + [H] | 112.9 |
| H | CC(=O)Nc1cccc(C(N)=O)c1 | CC(=O)Nc1c[c]cc(C(N)=O)c1 + [H] | 112.9 |
| methoxy | COCC(=O)Nc1cccc(C(N)=O)c1 | COCC(=O)Nc1c[c]cc(C(N)=O)c1 + [H] | 112.9 |
| ethyl | CCCC(=O)Nc1cccc(C(N)=O)c1 | CCCC(=O)Nc1c[c]cc(C(N)=O)c1 + [H] | 112.9 |
| tert-butyl | CC(C)(C)CC(=O)Nc1cccc(C(N)=O)c1 | CC(C)(C)CC(=O)Nc1c[c]cc(C(N)=O)c1 + [H] | 112.9 |
| vinyl | C=CCC(=O)Nc1cccc(C(N)=O)c1 | C=CCC(=O)Nc1c[c]cc(C(N)=O)c1 + [H] | 112.9 |
| acetyl | CC(=O)CC(=O)Nc1cccc(C(N)=O)c1 | CC(=O)CC(=O)Nc1c[c]cc(C(N)=O)c1 + [H] | 112.9 |
| hydroxymethyl | NC(=O)c1cccc(NC(=O)CCO)c1 | NC(=O)c1c[c]cc(NC(=O)CCO)c1 + [H] | 112.9 |
| methoxycarbonyl | COC(=O)CC(=O)Nc1cccc(C(N)=O)c1 | COC(=O)CC(=O)Nc1c[c]cc(C(N)=O)c1 + [H] | 112.9 |
| acetoxy | CC(=O)OCC(=O)Nc1cccc(C(N)=O)c1 | CC(=O)OCC(=O)Nc1c[c]cc(C(N)=O)c1 + [H] | 113.0 |
| hydroxy | NC(=O)c1cccc(NC(=O)CO)c1 | NC(=O)c1c[c]cc(NC(=O)CO)c1 + [H] | 113.0 |
| isopropyl | CC(C)CC(=O)Nc1cccc(C(N)=O)c1 | CC(C)CC(=O)Nc1c[c]cc(C(N)=O)c1 + [H] | 113.0 |
| formyl | NC(=O)c1cccc(NC(=O)CC=O)c1 | NC(=O)c1c[c]cc(NC(=O)CC=O)c1 + [H] | 113.0 |
| carboxy | NC(=O)c1cccc(NC(=O)CC(=O)O)c1 | NC(=O)c1c[c]cc(NC(=O)CC(=O)O)c1 + [H] | 113.0 |
| methylthio | CSCC(=O)Nc1cccc(C(N)=O)c1 | CSCC(=O)Nc1c[c]cc(C(N)=O)c1 + [H] | 113.0 |
| ethynyl | C#CCC(=O)Nc1cccc(C(N)=O)c1 | C#CCC(=O)Nc1c[c]cc(C(N)=O)c1 + [H] | 113.0 |
| mercapto | NC(=O)c1cccc(NC(=O)CS)c1 | NC(=O)c1c[c]cc(NC(=O)CS)c1 + [H] | 113.0 |
| carbamoyl | NC(=O)CC(=O)Nc1cccc(C(N)=O)c1 | NC(=O)CC(=O)Nc1c[c]cc(C(N)=O)c1 + [H] | 113.0 |
| fluoro | NC(=O)c1cccc(NC(=O)CF)c1 | NC(=O)c1c[c]cc(NC(=O)CF)c1 + [H] | 113.1 |
| bromo | NC(=O)c1cccc(NC(=O)CBr)c1 | NC(=O)c1c[c]cc(NC(=O)CBr)c1 + [H] | 113.1 |
| chloro | NC(=O)c1cccc(NC(=O)CCl)c1 | NC(=O)c1c[c]cc(NC(=O)CCl)c1 + [H] | 113.1 |
| trifluoromethyl | NC(=O)c1cccc(NC(=O)CC(F)(F)F)c1 | NC(=O)c1c[c]cc(NC(=O)CC(F)(F)F)c1 + [H] | 113.2 |
| methylsulfonyl | CS(=O)(=O)CC(=O)Nc1cccc(C(N)=O)c1 | CS(=O)(=O)CC(=O)Nc1c[c]cc(C(N)=O)c1 + [H] | 113.2 |
| nitro | NC(=O)c1cccc(NC(=O)C[N+](=O)[O-])c1 | NC(=O)c1c[c]cc(NC(=O)C[N+](=O)[O-])c1 + [H] | 113.2 |
| cyano | N#CCC(=O)Nc1cccc(C(N)=O)c1 | N#CCC(=O)Nc1c[c]cc(C(N)=O)c1 + [H] | 113.2 |

| substituent | molecule | product | bond dissociation enthalpy (kcal/mol) |
| --- | --- | --- | --- |
| vinyl | C=CCNC(=O)NCC1CC1 | [CH2]C=C + [NH]C(=O)NCC1CC1 | 75.5 |
| ethynyl | C#CCNC(=O)NCC1CC1 | C#C[CH2] + [NH]C(=O)NCC1CC1 | 76.7 |
| phenyl | O=C(NCc1ccccc1)NCC1CC1 | [NH]C(=O)NCC1CC1 + [CH2]c1ccccc1 | 78.3 |
| cyano | N#CCNC(=O)NCC1CC1 | [CH2]C#N + [NH]C(=O)NCC1CC1 | 80.2 |
| methylthio | CSCNC(=O)NCC1CC1 | [CH2]SC + [NH]C(=O)NCC1CC1 | 83.8 |
| formyl | O=CCNC(=O)NCC1CC1 | [CH2]C=O + [NH]C(=O)NCC1CC1 | 84.3 |
| mercapto | O=C(NCS)NCC1CC1 | [NH]C(=O)NCC1CC1 + [CH2]S | 85.6 |
| acetyl | CC(=O)CNC(=O)NCC1CC1 | [CH2]C(C)=O + [NH]C(=O)NCC1CC1 | 86.1 |
| carboxy | O=C(O)CNC(=O)NCC1CC1 | [CH2]C(=O)O + [NH]C(=O)NCC1CC1 | 86.2 |
| dimethylamino | CN(C)CNC(=O)NCC1CC1 | [CH2]N(C)C + [NH]C(=O)NCC1CC1 | 86.8 |
| methoxycarbonyl | COC(=O)CNC(=O)NCC1CC1 | [CH2]C(=O)OC + [NH]C(=O)NCC1CC1 | 86.9 |
| cyclopropyl | O=C(NCC1CC1)NCC1CC1 | [NH]C(=O)NCC1CC1 + [CH2]C1CC1 | 87.1 |
| amino | NCNC(=O)NCC1CC1 | [CH2]N + [NH]C(=O)NCC1CC1 | 87.3 |
| H | CNC(=O)NCC1CC1 | [CH3] + [NH]C(=O)NCC1CC1 | 88.9 |
| carbamoyl | NC(=O)CNC(=O)NCC1CC1 | [CH2]C(N)=O + [NH]C(=O)NCC1CC1 | 89.2 |
| acetamido | CC(=O)NCNC(=O)NCC1CC1 | [CH2]NC(C)=O + [NH]C(=O)NCC1CC1 | 89.6 |
| methyl | CCNC(=O)NCC1CC1 | [CH2]C + [NH]C(=O)NCC1CC1 | 89.8 |
| ethyl | CCCNC(=O)NCC1CC1 | [CH2]CC + [NH]C(=O)NCC1CC1 | 90.1 |
| chloro | O=C(NCCl)NCC1CC1 | [NH]C(=O)NCC1CC1 + [CH2]Cl | 90.4 |
| isopropyl | CC(C)CNC(=O)NCC1CC1 | [CH2]C(C)C + [NH]C(=O)NCC1CC1 | 90.7 |
| tert-butyl | CC(C)(C)CNC(=O)NCC1CC1 | [CH2]C(C)(C)C + [NH]C(=O)NCC1CC1 | 91.5 |
| hydroxymethyl | O=C(NCCO)NCC1CC1 | [NH]C(=O)NCC1CC1 + [CH2]CO | 91.6 |
| aminomethyl | NCCNC(=O)NCC1CC1 | [CH2]CN + [NH]C(=O)NCC1CC1 | 91.6 |
| methoxy | COCNC(=O)NCC1CC1 | [CH2]OC + [NH]C(=O)NCC1CC1 | 91.6 |
| trifluoromethyl | O=C(NCC1CC1)NCC(F)(F)F | [NH]C(=O)NCC1CC1 + [CH2]C(F)(F)F | 91.8 |
| bromo | O=C(NCBr)NCC1CC1 | [NH]C(=O)NCC1CC1 + [CH2]Br | 91.8 |
| benzyl | O=C(NCCc1ccccc1)NCC1CC1 | [NH]C(=O)NCC1CC1 + [CH2]Cc1ccccc1 | 92.0 |
| nitro | O=C(NCC1CC1)NC[N+](=O)[O-] | [NH]C(=O)NCC1CC1 + [CH2][N+](=O)[O-] | 92.8 |
| hydroxy | O=C(NCO)NCC1CC1 | [NH]C(=O)NCC1CC1 + [CH2]O | 93.9 |
| acetoxy | CC(=O)OCNC(=O)NCC1CC1 | [CH2]OC(C)=O + [NH]C(=O)NCC1CC1 | 94.8 |
| methylsulfonyl | CS(=O)(=O)CNC(=O)NCC1CC1 | [CH2]S(C)(=O)=O + [NH]C(=O)NCC1CC1 | 95.2 |
| fluoro | O=C(NCF)NCC1CC1 | [NH]C(=O)NCC1CC1 + [CH2]F | 96.5 |

**Imine formation with methylamine with CN**

| substituent | molecule | product | reaction enthalpy (kcal/mol) |
| --- | --- | --- | --- |
| H | O=CCc1ccccc1 | CN=CCc1ccccc1 + O | -5.3 |
| silyl | O=C([SiH3])Cc1ccccc1 | CN=C([SiH3])Cc1ccccc1 + O | -5.2 |
| cyanomethyl | N#CCC(=O)Cc1ccccc1 | CN=C(CC#N)Cc1ccccc1 + O | -1.5 |
| fluoromethyl | O=C(CF)Cc1ccccc1 | CN=C(CF)Cc1ccccc1 + O | -1.2 |
| hydroxymethyl | O=C(CO)Cc1ccccc1 | CN=C(CO)Cc1ccccc1 + O | -0.9 |
| allyl | C=CCC(=O)Cc1ccccc1 | C=CCC(Cc1ccccc1)=NC + O | -0.6 |